Enthalpies of homolysis, computed (isolated molecules, 298.15 K, machine-learned potential, ±0.6 kcal/mol)

**CC(=O)OC(C[SiH3])C1CO1**

bond: radicals formed | enthalpy of homolysis (kcal/mol)
C-H: CC(=O)OC(C[SiH3])C1[CH]O1 + hydrogen atom, [H] | 104.1
C-H: CC(=O)OC(C[SiH3])[C]1CO1 + hydrogen atom, [H] | 103.8
C-O: acetyl radical, C[C]=O + [O]C(C[SiH3])C1CO1 | 100.4
C-H: [CH2]C(=O)OC(C[SiH3])C1CO1 + hydrogen atom, [H] | 98.6
C-H: CC(=O)OC([CH][SiH3])C1CO1 + hydrogen atom, [H] | 98.0
C-H: CC(=O)O[C](C[SiH3])C1CO1 + hydrogen atom, [H] | 96.0
C-C: methyl radical, [CH3] + O=[C]OC(C[SiH3])C1CO1 | 94.1
C-C: CC(=O)O[CH]C[SiH3] + [CH]1CO1 | 93.8
Si-H: CC(=O)OC(C[SiH2])C1CO1 + hydrogen atom, [H] | 92.7
C-Si: [CH2]C(OC(C)=O)C1CO1 + [SiH3] | 87.4
C-O: CC([O])=O + [SiH3]C[CH]C1CO1 | 85.7
C-C: CC(=O)O[CH]C1CO1 + [CH2][SiH3] | 85.1

**CC(=O)OC(Cc1ccc(C)cc1)c1ccco1**

C-H: CC(=O)OC(Cc1ccc(C)cc1)c1[c]cco1 + hydrogen atom, [H] | 120.2
C-H: CC(=O)OC(Cc1ccc(C)cc1)c1c[c]co1 + hydrogen atom, [H] | 120.0
C-H: CC(=O)OC(Cc1ccc(C)cc1)c1cc[c]o1 + hydrogen atom, [H] | 119.7
C-H: CC(=O)OC(Cc1[c]cc(C)cc1)c1ccco1 + hydrogen atom, [H] | 112.5
C-H: CC(=O)OC(Cc1c[c]c(C)cc1)c1ccco1 + hydrogen atom, [H] | 112.4
C-C: CC(=O)O[CH]Cc1ccc(C)cc1 + [c]1ccco1 | 111.3
C-C: [CH2]C(OC(C)=O)c1ccco1 + Cc1cc[c]cc1 | 105.7
C-C: CC(=O)OC(Cc1cc[c]cc1)c1ccco1 + methyl radical, [CH3] | 103.2
C-O: acetyl radical, C[C]=O + Cc1ccc(CC([O])c2ccco2)cc1 | 101.3
C-H: [CH2]C(=O)OC(Cc1ccc(C)cc1)c1ccco1 + hydrogen atom, [H] | 98.5
C-C: methyl radical, [CH3] + Cc1ccc(CC(O[C]=O)c2ccco2)cc1 | 93.8
C-H: CC(=O)OC([CH]c1ccc(C)cc1)c1ccco1 + hydrogen atom, [H] | 91.1
C-H: [CH2]c1ccc(CC(OC(C)=O)c2ccco2)cc1 + hydrogen atom, [H] | 89.8
C-H: CC(=O)O[C](Cc1ccc(C)cc1)c1ccco1 + hydrogen atom, [H] | 86.4
C-O: CC([O])=O + Cc1ccc(C[CH]c2ccco2)cc1 | 75.4
C-C: CC(=O)O[CH]c1ccco1 + [CH2]c1ccc(C)cc1 | 66.0